A relaxed molecule: calculated positions (Å); atoms in no particular order

atom x y z
H1 -1.188 -1.963 1.356
C2 -1.981 -0.021 -0.602
H3 -2.251 1.853 -1.560
C4 -0.102 -0.687 2.668
H5 1.605 0.614 0.599
H6 -2.820 1.810 0.103
C7 0.139 -0.862 0.115
C8 1.983 -0.008 -1.444
O9 -0.776 0.257 -0.062
H10 2.235 -0.996 0.445
H11 2.077 -0.953 -1.987
H12 -0.581 -1.210 3.498
O13 0.807 2.140 -1.610
H14 0.504 -2.400 1.553
H15 2.976 0.443 -1.413
O16 -2.348 -1.133 -0.880
H17 1.531 1.141 -3.199
H18 -0.641 0.251 2.501
H19 1.305 0.113 3.756
C20 -0.178 -1.556 1.432
H21 -3.759 0.991 -1.171
C22 1.062 0.900 -2.247
O23 1.265 -0.432 2.970
H24 -0.055 -1.566 -0.695
C25 -2.764 1.239 -0.820
H26 0.289 1.938 -0.827
C27 1.540 -0.288 -0.008
H28 0.122 0.385 -2.473

Bonds of each atom but hydrogen, with their lengths:
C2: O9 1.349, O16 1.204, C25 1.499
C4: H12 1.092, H18 1.095, C20 1.513, O23 1.423
C7: O9 1.456, C20 1.522, H24 1.091, C27 1.519
C8: H11 1.094, H15 1.091, C22 1.522, C27 1.529
O9: C2 1.349, C7 1.456
O13: C22 1.417, H26 0.960
O16: C2 1.204
C20: H1 1.092, C4 1.513, C7 1.522, H14 1.092
C22: C8 1.522, O13 1.417, H17 1.088, H28 1.095
O23: C4 1.423, H19 0.957
C25: C2 1.499, H3 1.090, H6 1.087, H21 1.084
C27: H5 1.089, C7 1.519, C8 1.529, H10 1.091

Double bond: C2=O16

SMILES: CC(=O)O[C@H](CCO)CCCO

Atoms in the order of the SMILES: C25, C2, O16, O9, C7, C20, C4, O23, C27, C8, C22, O13